**Enthalpies of isomers (calculated, gas phase, 298.15 K, from a machine-learned potential, ±0.4 kcal/mol)**

**C9H8FNO**

| isomer | relative enthalpy (kcal/mol) |
| --- | --- |
| OCc1cc2cccc(F)c2[nH]1 | 4.6 |
| N#CC[C@@H](F)Oc1ccccc1 | 13.1 |
| NC(=O)/C=C/c1ccc(F)cc1 | 0.0 |

**C13H12ClNO2**

| isomer | relative enthalpy (kcal/mol) |
| --- | --- |
| C=C/C=C(/NC(C)=O)C(=O)c1ccc(Cl)cc1 | 0.4 |
| C=C/C=C(\NC(C)=O)C(=O)c1ccc(Cl)cc1 | 0.0 |